Calculated geometry (gas phase, Å, at the energy minimum)

**CN(C)c1nc2ocnc2cc1[C@H](O)[C@H]1N[C@H]2NCCC[C@H]2S1, C15H21N5O2S**

Rotational constants (GHz): 0.450, 0.153, 0.127

44
CN(C)c1nc2ocnc2cc1[C@H](O)[C@H]1N[C@H]2NCCC[C@H]2S1 C15H21N5O2S
C 3.27 0.57 -2.14
N 2.22 1.47 -1.66
C 2.64 2.85 -1.83
C 0.96 1.17 -2.21
N 0.51 1.96 -3.19
C -0.67 1.61 -3.66
O -1.32 2.28 -4.66
C -2.46 1.56 -4.82
N -2.62 0.54 -4.05
C -1.46 0.55 -3.27
C -1.00 -0.25 -2.24
C 0.22 0.08 -1.68
C 0.70 -0.66 -0.44
O 0.06 -1.90 -0.33
C 0.50 0.26 0.78
N -0.90 0.52 1.11
C -1.33 -0.23 2.28
N -1.67 -1.58 1.84
C -1.98 -2.50 2.93
C -0.74 -2.68 3.78
C -0.32 -1.34 4.37
C -0.17 -0.26 3.29
S 1.31 -0.48 2.27
H 2.94 -0.47 -2.09
H 4.16 0.69 -1.53
H 3.53 0.79 -3.18
H 1.86 3.52 -1.47
H 3.54 3.01 -1.24
H 2.84 3.11 -2.87
H -3.14 1.92 -5.58
H -1.56 -1.09 -1.85
H 1.78 -0.83 -0.50
H -0.45 -1.93 0.50
H 1.00 1.19 0.54
H -1.02 1.51 1.29
H -2.19 0.28 2.73
H -2.46 -1.49 1.20
H -2.80 -2.13 3.56
H -2.29 -3.44 2.49
H -0.93 -3.39 4.58
H 0.06 -3.08 3.16
H -1.08 -1.00 5.07
H 0.61 -1.42 4.93
H -0.12 0.72 3.76

**CN(C)c1nc2ocnc2cc1[C@H](O)[C@H]1N[C@@H]2NCCC[C@H]2S1, C15H21N5O2S**

Rotational constants (GHz): 0.450, 0.140, 0.131

44
CN(C)c1nc2ocnc2cc1[C@H](O)[C@H]1N[C@@H]2NCCC[C@H]2S1 C15H21N5O2S
C -1.29 3.02 -0.85
N -1.97 1.79 -0.42
C -3.24 2.09 0.22
C -2.01 0.78 -1.38
N -3.22 0.39 -1.81
C -3.19 -0.55 -2.72
O -4.32 -1.08 -3.29
C -3.82 -1.97 -4.19
N -2.53 -2.07 -4.26
C -2.10 -1.15 -3.31
C -0.84 -0.78 -2.84
C -0.80 0.18 -1.84
C 0.52 0.51 -1.18
O 1.32 1.27 -2.08
C 1.30 -0.74 -0.77
N 2.54 -0.34 -0.11
C 2.27 -0.32 1.32
N 3.48 -0.19 2.09
C 3.13 -0.10 3.52
C 2.38 -1.34 3.97
C 1.13 -1.59 3.12
C 1.58 -1.63 1.67
S 0.30 -1.77 0.40
H -0.39 2.79 -1.40
H -1.03 3.60 0.03
H -1.95 3.62 -1.49
H -3.69 1.18 0.59
H -3.04 2.76 1.05
H -3.95 2.57 -0.46
H -4.55 -2.52 -4.77
H 0.06 -1.23 -3.23
H 0.32 1.07 -0.27
H 2.19 1.30 -1.67
H 1.54 -1.33 -1.66
H 3.26 -1.03 -0.27
H 1.56 0.50 1.51
H 3.97 0.65 1.81
H 2.51 0.79 3.72
H 4.06 0.01 4.09
H 2.10 -1.22 5.02
H 3.04 -2.20 3.90
H 0.64 -2.52 3.41
H 0.40 -0.79 3.25
H 2.31 -2.43 1.54

**C#CN1CCC[C@H]2CSC[C@H](C(C)C)[C@@H]21, C13H21NS**

Rotational constants (GHz): 0.669, 0.524, 0.363

36
C#CN1CCC[C@H]2CSC[C@H](C(C)C)[C@@H]21 C13H21NS
C 3.35 0.75 -0.93
C 2.19 0.46 -1.09
N 0.89 0.14 -1.30
C 0.66 -0.37 -2.66
C -0.82 -0.44 -2.94
C -1.48 -1.36 -1.92
C -1.23 -0.88 -0.50
C -1.78 -1.92 0.47
S -1.62 -1.50 2.22
C 0.15 -1.14 2.19
C 0.52 -0.05 1.17
C -0.17 1.29 1.50
C 0.13 2.41 0.50
C 0.23 1.76 2.89
C 0.26 -0.65 -0.22
H 4.35 1.05 -0.79
H 1.11 -1.36 -2.77
H 1.17 0.31 -3.34
H -1.25 0.56 -2.89
H -0.98 -0.82 -3.95
H -2.56 -1.43 -2.09
H -1.08 -2.37 -2.03
H -1.75 0.07 -0.35
H -2.85 -2.06 0.30
H -1.29 -2.88 0.29
H 0.69 -2.06 1.97
H 0.42 -0.84 3.20
H 1.60 0.10 1.26
H -1.25 1.12 1.51
H 1.21 2.58 0.41
H -0.33 3.33 0.85
H -0.25 2.19 -0.49
H -0.18 2.75 3.09
H 1.32 1.82 2.98
H -0.14 1.10 3.68
H 0.74 -1.65 -0.23

**CCc1ccc(N)[nH]1, C6H10N2**

Rotational constants (GHz): 4.546, 1.334, 1.108

18
CCc1ccc(N)[nH]1 C6H10N2
C -0.51 0.36 -2.56
C 0.68 0.66 -1.65
C 0.40 0.43 -0.21
C 0.30 1.31 0.84
C -0.03 0.56 2.01
C -0.11 -0.75 1.64
N -0.39 -1.96 2.33
N 0.15 -0.82 0.29
H -1.37 0.98 -2.28
H -0.27 0.56 -3.60
H -0.81 -0.68 -2.48
H 0.98 1.71 -1.77
H 1.54 0.06 -1.97
H 0.44 2.38 0.78
H -0.17 0.94 3.01
H -1.28 -1.91 2.81
H 0.32 -2.17 3.02
H 0.13 -1.68 -0.22

**CC(C)[C@H]1C(=O)OC[C@H]1CF, C8H13FO2**

Rotational constants (GHz): 1.379, 0.951, 0.651

24
CC(C)[C@H]1C(=O)OC[C@H]1CF C8H13FO2
C -1.50 -1.66 1.28
C -0.24 -1.09 0.63
C 0.37 -2.12 -0.31
C -0.55 0.20 -0.13
C -1.04 1.37 0.71
O -1.61 1.36 1.77
O -0.73 2.53 0.08
C -0.01 2.26 -1.13
C 0.58 0.87 -0.92
C 1.87 0.96 -0.13
F 2.81 1.65 -0.88
H -1.26 -2.59 1.80
H -2.24 -1.89 0.51
H -1.94 -0.96 1.98
H 0.48 -0.86 1.42
H 1.29 -1.78 -0.78
H 0.58 -3.04 0.23
H -0.34 -2.36 -1.11
H -1.36 -0.01 -0.84
H -0.70 2.28 -1.97
H 0.74 3.03 -1.25
H 0.78 0.37 -1.87
H 2.28 -0.02 0.10
H 1.72 1.51 0.81

**NCCC(=O)NCC(=O)O, C5H10N2O3**

Rotational constants (GHz): 2.495, 0.741, 0.623

20
NCCC(=O)NCC(=O)O C5H10N2O3
N 1.94 1.14 0.94
C 1.12 2.05 0.13
C 0.51 1.33 -1.06
C -0.52 0.26 -0.74
O -1.44 0.02 -1.52
N -0.36 -0.41 0.41
C -1.32 -1.40 0.85
C -1.23 -2.73 0.10
O -1.02 -3.77 0.66
O -1.42 -2.65 -1.22
H 2.28 1.61 1.77
H 2.76 0.85 0.41
H 1.69 2.91 -0.24
H 0.33 2.44 0.77
H 0.01 2.04 -1.72
H 1.29 0.85 -1.65
H 0.47 -0.20 0.95
H -2.33 -1.00 0.72
H -1.15 -1.61 1.90
H -1.59 -1.71 -1.47